# Deprotonation enthalpies, calculated (isolated molecules, 298.15 K, ±2 kJ/mol)

## CC(=O)CCOC(=O)C=CBr

| ion formed | atom | deprotonation enthalpy (kJ/mol) |
| --- | --- | --- |
| CC(=O)[CH-]COC(=O)C=CBr | C | 1475 |
| [CH2-]C(=O)CCOC(=O)C=CBr | C | 1507 |

## CC(=O)CCOC(=O)C=Cc1ccc(C#N)cc1

| ion formed | atom | deprotonation enthalpy (kJ/mol) |
| --- | --- | --- |
| CC(=O)[CH-]COC(=O)C=Cc1ccc(C#N)cc1 | C | 1470 |
| [CH2-]C(=O)CCOC(=O)C=Cc1ccc(C#N)cc1 | C | 1485 |

## CC(=O)COC(=O)C=CC(C)(C)C

| ion formed | atom | deprotonation enthalpy (kJ/mol) |
| --- | --- | --- |
| CC(=O)[CH-]OC(=O)C=CC(C)(C)C | C | 1502 |
| [CH2-]C(=O)COC(=O)C=CC(C)(C)C | C | 1515 |